## Reaction enthalpies from bond strengths (calculated, gas phase, 298.15 K, bond dissociation enthalpies in kJ/mol, ±2 kJ/mol)

CC(=O)CCC(=O)C(=O)CCO + hydrogen fluoride (F) -> O=C(CF)C(=O)CCO + acetone (CC(C)=O): ΔH 79 kJ/mol
  broken: C-C in CC(=O)CCC(=O)C(=O)CCO 333, F-H in hydrogen fluoride (F) 570
  formed: C-F in O=C(CF)C(=O)CCO 421, C-H in acetone (CC(C)=O) 403